## Bond dissociation enthalpies of O=C1CCC(C2CC2)CC1O (computed, isolated molecules, 298.15 K, ±0.5 kcal/mol)

bond	radicals formed	bond dissociation enthalpy (kcal/mol)
C-C	O=C1CC[CH]CC1O + [CH]1CC1	98.4
C-O	O=C1[CH]CC(C2CC2)CC1 + [OH]	89.8
C-H	O=C1[CH]CC(C2CC2)CC1O + [H]	93.8
C-H	O=C1C[CH]C(C2CC2)CC1O + [H]	99.3
C-H	O=C1CC[C](C2CC2)CC1O + [H]	96.2
C-H	O=C1CCC([C]2CC2)CC1O + [H]	106.3
C-H	O=C1CCC(C2[CH]C2)CC1O + [H]	108.9
C-H	O=C1CCC(C2CC2)[CH]C1O + [H]	100.1
C-H	O=C1CCC(C2CC2)C[C]1O + [H]	78.2
O-H	[O]C1CC(C2CC2)CCC1=O + [H]	107.6